# Electron affinities of radicals, calculated (isolated molecules, 298.15 K, machine-learned potential, ±0.02 eV)

{"radical": "[C]#CN1C=CNC=C1", "anion": "[C-]#CN1C=CNC=C1", "electron_affinity_ev": 1.874}
{"radical": "C#CN1C=C[N]C=C1", "anion": "C#CN1C=C[N-]C=C1", "electron_affinity_ev": 0.927}
{"radical": "C1=CN(C2CC2)C=C[N]1", "anion": "C1=CN(C2CC2)C=C[N-]1", "electron_affinity_ev": 0.565}
{"radical": "C1=CN(C2CO2)C=C[N]1", "anion": "C1=CN(C2CO2)C=C[N-]1", "electron_affinity_ev": 0.835}
{"radical": "C1=CN(c2ccco2)C=C[N]1", "anion": "C1=CN(c2ccco2)C=C[N-]1", "electron_affinity_ev": 0.881}